**Tautomeric equilibria, calculated (isolated molecules, 298.15 K, ±0.018 to 0.04 eV)**

tautomer A                        tautomer B                        ΔH (A to B) (eV)  ΔG (A to B) (eV)
CC(=O)NC1CCNC2CCCCC21CCCc1ccno1   C=C(O)NC1CCNC2CCCCC21CCCc1ccno1   1.422             1.418
CC(=O)NC1CCNC2CCCCC21CCCc1ccno1   CC(O)=NC1CCNC2CCCCC12CCCc1ccno1   0.652             0.681
O=C1OC(CO)CC1Cl                   OCC1CC(Cl)=C(O)O1                 0.998             0.980
O=C(Cc1ccco1)c1ccc(C(F)(F)F)cc1   OC(=Cc1ccco1)c1ccc(C(F)(F)F)cc1   0.091             0.109
CC(=O)Nc1cccc(C=O)c1[N+](=O)[O-]  C=C(O)Nc1cccc(C=O)c1[N+](=O)[O-]  1.032             1.061
N#Cc1c[nH]c2cc(O)ccc12            N#CC1=CN=C2CC(=O)C=CC12           1.445             1.422
N#Cc1c[nH]c2cc(O)ccc12            N#CC1=CN=C2CC(O)=CC=C12           1.310             1.293
N#Cc1c[nH]c2cc(O)ccc12            N#CC1=CN=C2C=C(O)CC=C12           1.238             1.228
N#Cc1c[nH]c2cc(O)ccc12            N#Cc1c[nH]c2c1C=CC(=O)C2          0.538             0.513
O=C(O)Cc1nn[nH]n1                 O=C(O)C=C1N=NNN1                  1.162             1.205
O=C(O)Cc1nn[nH]n1                 O=C(O)C=C1NN=NN1                  0.375             0.415
O=C(O)Cc1nn[nH]n1                 OC(O)=Cc1nn[nH]n1                 0.514             0.565
O=C(O)Cc1nn[nH]n1                 O=C(O)Cc1nnn[nH]1                 -0.061            -0.048